# Proton affinities (calculated, gas phase, 298.15 K, machine-learned potential, ±2 kJ/mol)

## CSC=CCCN

| ion formed | atom | proton affinity (kJ/mol) |
| --- | --- | --- |
| CSC=CCC[NH3+] | N | 950.7 |
| C[SH+]C=CCCN | S | 853.1 |

## CC(=O)NC1C=C1Cc1ccccc1

| ion formed | atom | proton affinity (kJ/mol) |
| --- | --- | --- |
| CC(=[OH+])NC1C=C1Cc1ccccc1 | O | 940.7 |

## COC(=O)C(N)C(=O)OCSC

| ion formed | atom | proton affinity (kJ/mol) |
| --- | --- | --- |
| COC(=O)C([NH3+])C(=O)OCSC | N | 927.8 |
| COC(=O)C(N)C(=[OH+])OCSC | O | 884.3 |
| COC(=[OH+])C(N)C(=O)OCSC | O | 865.7 |
| COC(=O)C(N)C(=O)OC[SH+]C | S | 839.1 |

## CC(=O)C1C=C(CC(=O)O)C1

| ion formed | atom | proton affinity (kJ/mol) |
| --- | --- | --- |
| CC(=[OH+])C1C=C(CC(=O)O)C1 | O | 903.5 |

## COC(=O)C1CCN(C=O)C1

| ion formed | atom | proton affinity (kJ/mol) |
| --- | --- | --- |
| COC(=O)C1CCN(C=[OH+])C1 | O | 911.6 |
| COC(=[OH+])C1CCN(C=O)C1 | O | 846.2 |

## CCc1nc(CO)ncc1C(=O)c1cc([N+](=O)[O-])ncn1

| ion formed | atom | proton affinity (kJ/mol) |
| --- | --- | --- |
| CCc1[nH+]c(CO)ncc1C(=O)c1cc([N+](=O)[O-])ncn1 | N | 923.3 |
| CCc1nc(CO)[nH+]cc1C(=O)c1cc([N+](=O)[O-])ncn1 | N | 920.3 |
| CCc1nc(CO)ncc1C(=O)c1cc([N+](=O)[O-])nc[nH+]1 | N | 835.9 |
| CCc1nc(CO)ncc1C(=O)c1cc([N+](=O)[O-])[nH+]cn1 | N | 821.0 |
| CCc1nc(CO)ncc1C(=[OH+])c1cc([N+](=O)[O-])ncn1 | O | 809.1 |

## Nc1cnccc1Cc1ccccc1

| ion formed | atom | proton affinity (kJ/mol) |
| --- | --- | --- |
| Nc1c[nH+]ccc1Cc1ccccc1 | N | 975.3 |
| [NH3+]c1cnccc1Cc1ccccc1 | N | 890.3 |

## O=CCC(=O)C(=O)C[N+](=O)[O-]

| ion formed | atom | proton affinity (kJ/mol) |
| --- | --- | --- |
| O=C(CC=[OH+])C(=O)C[N+](=O)[O-] | O | 796.1 |
| O=CCC(=[OH+])C(=O)C[N+](=O)[O-] | O | 796.1 |